**Heats of reaction (computed, gas phase, 298.15 K, ±1.8 to 4 kJ/mol)**

| reaction | type | heat of reaction (kJ/mol) | ΔG (kJ/mol) | log10 K |
| --- | --- | --- | --- | --- |
| C=NC + CC1CO1 -> C=NCC1CO1 + C | reverse of the exchange of groups with methane | -14 | -6 | 1.1 |
| C=NCC1OC1Cl + Cl -> C=NCC1CO1 + ClCl | reverse of the chlorination of a saturated carbon | 127 | 125 | -21.8 |
| C=NCC(O)CO -> C=NCC1CO1 + O | reverse of the opening of the epoxide with water | 107 | 59 | -10.3 |
| CNCC1CO1 -> C=NCC1CO1 + [H][H] | reverse of the hydrogenation of the C=N bond | 101 | 64 | -11.2 |
| O=C(CCl)Cc1cc[nH]n1 + Cl -> CC(=O)Cc1cc[nH]n1 + ClCl | reverse of the chlorination of a saturated carbon | 103 | 99 | -17.4 |
| CC(=O)Cc1cc([N+](=O)[O-])[nH]n1 + O -> CC(=O)Cc1cc[nH]n1 + O[N+](=O)[O-] | reverse of the nitration of the aromatic ring with nitric acid | 108 | 101 | -17.7 |
| CC(O)(C#N)Cc1cc[nH]n1 -> CC(=O)Cc1cc[nH]n1 + C#N | reverse of the addition of hydrogen cyanide to the carbonyl group | 60 | 8 | -1.3 |
| NCc1[nH]cnc1C=CCC(=O)NCO -> NCc1[nH]cnc1C#CCC(=O)NCO + [H][H] | reverse of the hydrogenation of the C#C bond to C=C | 179 | 137 | -24.1 |
| NCc1[nH]c(Cl)nc1C#CCC(=O)NCO + Cl -> NCc1[nH]cnc1C#CCC(=O)NCO + ClCl | reverse of the chlorination of the aromatic ring | 113 | 110 | -19.3 |
| NCc1[nH]cnc1C#CCC(=O)NC=O + [H][H] -> NCc1[nH]cnc1C#CCC(=O)NCO | reverse of the loss of hydrogen from the alcohol | -37 | -5 | 0.9 |
| NC(Cl)c1[nH]cnc1C#CCC(=O)NCO + Cl -> NCc1[nH]cnc1C#CCC(=O)NCO + ClCl | reverse of the chlorination of a saturated carbon | 116 | 114 | -19.9 |
| CC(C)(CCl)c1c[nH]c(=O)nc1N + Cl -> CC(C)(C)c1c[nH]c(=O)nc1N + ClCl | reverse of the chlorination of a saturated carbon | 117 | 114 | -20.0 |
| CC(C)(C)c1c(N)nc(=O)[nH]c1Cl + Cl -> CC(C)(C)c1c[nH]c(=O)nc1N + ClCl | reverse of the chlorination of the aromatic ring | 85 | 81 | -14.2 |
| CC(C)C + Cc1c[nH]c(=O)nc1N -> CC(C)(C)c1c[nH]c(=O)nc1N + C | reverse of the exchange of groups with methane | 0 | 10 | -1.8 |
| CC + CC(C)c1c[nH]c(=O)nc1N -> CC(C)(C)c1c[nH]c(=O)nc1N + C | reverse of the exchange of groups with methane | -6 | -1 | 0.1 |
| COC(CCl)=NCC=O + Cl -> COC(C)=NCC=O + ClCl | reverse of the chlorination of a saturated carbon | 102 | 99 | -17.4 |
| CN=CCN=C(C)OC + O -> COC(C)=NCC=O + CN | reverse of the imine formation with methylamine | 21 | 16 | -2.8 |
| COC(C)NCC=O -> COC(C)=NCC=O + [H][H] | reverse of the hydrogenation of the C=N bond | 59 | 21 | -3.8 |
| COC(C)=NC(Cl)C=O + Cl -> COC(C)=NCC=O + ClCl | reverse of the chlorination of a saturated carbon | 125 | 125 | -22.0 |
| CC(C)(CCl)C1OCOO1 + Cl -> CC(C)(C)C1OCOO1 + ClCl | reverse of the chlorination of a saturated carbon | 115 | 113 | -19.8 |
| CC(C)(C)C1(Cl)OCOO1 + Cl -> CC(C)(C)C1OCOO1 + ClCl | reverse of the chlorination of a saturated carbon | 135 | 130 | -22.8 |
| CC(C)C + CC1OCOO1 -> CC(C)(C)C1OCOO1 + C | reverse of the exchange of groups with methane | -20 | -13 | 2.2 |
| CC + CC(C)C1OCOO1 -> CC(C)(C)C1OCOO1 + C | reverse of the exchange of groups with methane | -22 | -16 | 2.8 |
| COC(O)(Cc1ccccc1)C(=O)c1ccc(F)cc1 -> O=C(Cc1ccccc1)C(=O)c1ccc(F)cc1 + CO | reverse of the addition of methanol to the carbonyl group | 52 | -5 | 0.9 |
| O=C(Cc1ccccc1)C(O)(O)c1ccc(F)cc1 -> O=C(Cc1ccccc1)C(=O)c1ccc(F)cc1 + O | reverse of the hydration of the carbonyl group | 32 | -18 | 3.2 |
| CC(=O)C(=O)c1ccc(F)cc1 + Cc1ccccc1 -> O=C(Cc1ccccc1)C(=O)c1ccc(F)cc1 + C | reverse of the exchange of groups with methane | -13 | 3 | -0.5 |
| O=C(C(Cc1ccccc1)=NO)c1ccc(F)cc1 + O -> O=C(Cc1ccccc1)C(=O)c1ccc(F)cc1 + NO | reverse of the oxime formation | 56 | 48 | -8.4 |
| O=[N+]([O-])c1ccc2c(n1)NCC2 + O -> c1cnc2c(c1)CCN2 + O[N+](=O)[O-] | reverse of the nitration of the aromatic ring with nitric acid | 126 | 120 | -21.1 |
| Clc1ccnc2c1CCN2 + Cl -> c1cnc2c(c1)CCN2 + ClCl | reverse of the chlorination of the aromatic ring | 128 | 126 | -22.1 |
| O=[N+]([O-])c1cnc2c(c1)CCN2 + O -> c1cnc2c(c1)CCN2 + O[N+](=O)[O-] | reverse of the nitration of the aromatic ring with nitric acid | 131 | 125 | -22.0 |
| ClC1CNc2ncccc21 + Cl -> c1cnc2c(c1)CCN2 + ClCl | reverse of the chlorination of a saturated carbon | 123 | 122 | -21.3 |